## Bonds broken and formed, calculated (gas phase, 298.15 K, bond dissociation enthalpies in kJ/mol, ±2 kJ/mol)

CC(N)C(=O)OCF + ammonia, N -> CC(N)N + O=COCF: ΔH 53 kJ/mol
  broken: C-C in CC(N)C(=O)OCF 363, N-H in ammonia, N 449
  formed: C-N in CC(N)N 346, C-H in O=COCF 413